**Conformers, computed (gas phase, atoms numbered as in the SMILES, hydrogens last, machine-learned potential, ±0.1 kcal/mol)**

**O=C[C@@H]1COC[C@H]1[C@@H](O)C(=O)Nc1cccc2ccccc12**

conformer: shape | relative energy (kcal/mol)
- 1: O1-C2-C3-C4 7°; C6-C7-C8-O9 57°; C7-C8-O9-H31 -26°; C7-C8-C10-O11 55°; C8-C10-N12-C13 179°; hydrogen bond O9-H···O5 1.92 Å; hydrogen bond N12-H···O9 1.98 Å | 0.00
- 2: O1-C2-C3-C4 156°; C6-C7-C8-O9 173°; C7-C8-O9-H31 11°; C7-C8-C10-O11 56°; C8-C10-N12-C13 -179°; hydrogen bond O9-H···O1 1.91 Å; hydrogen bond N12-H···O9 2.00 Å | 0.83
- 3: O1-C2-C3-C4 135°; C6-C7-C8-O9 56°; C7-C8-O9-H31 142°; C7-C8-C10-O11 -140°; C8-C10-N12-C13 -178°; hydrogen bond O9-H···O11 1.95 Å; hydrogen bond N12-H···O1 2.22 Å | 1.43
- 4: O1-C2-C3-C4 107°; C6-C7-C8-O9 56°; C7-C8-O9-H31 -27°; C7-C8-C10-O11 57°; C8-C10-N12-C13 180°; hydrogen bond O9-H···O5 1.92 Å; hydrogen bond N12-H···O9 1.97 Å | 1.60
- 5: O1-C2-C3-C4 106°; C6-C7-C8-O9 57°; C7-C8-O9-H31 -28°; C7-C8-C10-O11 57°; C8-C10-N12-C13 -180°; hydrogen bond O9-H···O5 1.93 Å; hydrogen bond N12-H···O9 1.98 Å | 1.62

**COCC1=CCC[C@@H]1C**

- 1: C1-O2-C3-C4 68°; O2-C3-C4-C5 -124° | 0.00
- 2: C1-O2-C3-C4 179°; O2-C3-C4-C5 -2° | 0.88

**Nc1cnc(C(=O)Nc2cc(C=O)c(Cl)c(C(F)(F)F)n2)nc1**

- 1: H24-N1-C2-C3 24°; N4-C5-C6-O7 -179°; C5-C6-N8-C9 180°; C6-N8-C9-C10 0°; C10-C11-C12-O13 1° | 0.00
- 2: H24-N1-C2-C3 24°; N4-C5-C6-O7 0°; C5-C6-N8-C9 179°; C6-N8-C9-C10 1°; C10-C11-C12-O13 -178° | 1.58
- 3: H24-N1-C2-C3 -158°; N4-C5-C6-O7 1°; C5-C6-N8-C9 180°; C6-N8-C9-C10 180°; C10-C11-C12-O13 -1°; hydrogen bond N8-H···N22 2.08 Å | 7.13
- 4: H24-N1-C2-C3 -24°; N4-C5-C6-O7 -122°; C5-C6-N8-C9 10°; C6-N8-C9-C10 25°; C10-C11-C12-O13 -9° | 7.61

**COC(=O)c1cc(Cl)cc(OC)c1**

- 1: C1-O2-C3-O4 0°; O2-C3-C5-C6 0°; C9-C10-O11-C12 -180° | 0.00
- 2: C1-O2-C3-O4 0°; O2-C3-C5-C6 -179°; C9-C10-O11-C12 -180° | 0.49
- 3: C1-O2-C3-O4 0°; O2-C3-C5-C6 0°; C9-C10-O11-C12 1° | 0.57
- 4: C1-O2-C3-O4 0°; O2-C3-C5-C6 180°; C9-C10-O11-C12 0° | 0.58